**Enthalpies of homolysis, calculated (gas phase, 298.15 K, machine-learned potential, ±0.02 eV)**

**[N-]=[N+]=NCCCCl**

bond,radicals formed,enthalpy of homolysis (eV)
C-N,[N]=[N+]=[N-] + [CH2]CCCl,3.167
C-C,[CH2]N=[N+]=[N-] + [CH2]CCl,3.542
C-C,[CH2]CN=[N+]=[N-] + [CH2]Cl,3.905
C-Cl,[CH2]CCN=[N+]=[N-] + [Cl],3.714
C-H,[N-]=[N+]=N[CH]CCCl + [H],3.970
C-H,[N-]=[N+]=NC[CH]CCl + [H],4.332
C-H,[N-]=[N+]=NCC[CH]Cl + [H],4.261

**CC(C)CC(N)C#N**

bond,radicals formed,enthalpy of homolysis (eV)
C-C,[CH3] + C[CH]CC(N)C#N,3.818
C-C,C[CH]C + [CH2]C(N)C#N,3.872
C-C,[CH2]C(C)C + N#C[CH]N,3.218
C-N,CC(C)C[CH]C#N + [NH2],3.353
C-C,CC(C)C[CH]N + [C]#N,4.876
C-H,[CH2]C(C)CC(N)C#N + [H],4.424
C-H,C[C](C)CC(N)C#N + [H],4.189
C-H,CC(C)[CH]C(N)C#N + [H],4.346
C-H,CC(C)C[C](N)C#N + [H],3.578
N-H,CC(C)CC([NH])C#N + [H],4.446

**CCCCCOC(C)=O**

bond,radicals formed,enthalpy of homolysis (eV)
C-C,[CH3] + [CH2]CCCOC(C)=O,3.872
C-C,[CH2]C + [CH2]CCOC(C)=O,3.843
C-C,[CH2]CC + [CH2]COC(C)=O,3.902
C-C,[CH2]CCC + [CH2]OC(C)=O,3.869
C-O,[CH2]CCCC + CC([O])=O,3.864
C-O,CCCCC[O] + C[C]=O,4.326
C-C,CCCCCO[C]=O + [CH3],4.065
C-H,[CH2]CCCCOC(C)=O + [H],4.395
C-H,C[CH]CCCOC(C)=O + [H],4.275
C-H,CC[CH]CCOC(C)=O + [H],4.303
C-H,CCC[CH]COC(C)=O + [H],4.314
C-H,CCCC[CH]OC(C)=O + [H],4.243
C-H,[CH2]C(=O)OCCCCC + [H],4.272

**C=CCc1ccno1**

bond,radicals formed,enthalpy of homolysis (eV)
C-C,[CH]=C + [CH2]c1ccno1,3.814
C-C,[CH2]C=C + [c]1ccno1,4.199
C-H,[CH]=CCc1ccno1 + [H],4.859
C-H,C=[C]Cc1ccno1 + [H],4.725
C-H,C=C[CH]c1ccno1 + [H],3.390
C-H,C=CCc1[c]cno1 + [H],5.273
C-H,C=CCc1c[c]no1 + [H],5.058

**CC#CCC(=O)C(C)=O**

bond,radicals formed,enthalpy of homolysis (eV)
C-C,[CH3] + [C]#CCC(=O)C(C)=O,5.477
C-C,[C]#CC + [CH2]C(=O)C(C)=O,5.008
C-C,[CH2]C#CC + CC(=O)[C]=O,3.075
C-C,CC#CC[C]=O + C[C]=O,3.197
C-C,CC#CCC(=O)[C]=O + [CH3],3.624
C-H,[CH2]C#CCC(=O)C(C)=O + [H],3.958
C-H,CC#C[CH]C(=O)C(C)=O + [H],3.553
C-H,[CH2]C(=O)C(=O)CC#CC + [H],4.125

**CCCC=CC(=O)CO**

bond,radicals formed,enthalpy of homolysis (eV)
C-C,[CH3] + [CH2]CC=CC(=O)CO,3.918
C-C,[CH2]C + [CH2]C=CC(=O)CO,3.111
C-C,[CH2]CC + [CH]=CC(=O)CO,4.421
C-C,[CH]=CCCC + O=[C]CO,4.338
C-C,CCCC=C[C]=O + [CH2]O,3.561
C-O,[CH2]C(=O)C=CCCC + [OH],3.916
C-H,[CH2]CCC=CC(=O)CO + [H],4.407
C-H,C[CH]CC=CC(=O)CO + [H],4.295
C-H,CC[CH]C=CC(=O)CO + [H],3.572
C-H,CCC[C]=CC(=O)CO + [H],4.649
C-H,CCCC=[C]C(=O)CO + [H],4.758
C-H,CCCC=CC(=O)[CH]O + [H],3.469
O-H,CCCC=CC(=O)C[O] + [H],4.698

**CSC1CC(S)OC1=O**

bond,radicals formed,enthalpy of homolysis (eV)
C-S,[CH3] + O=C1OC(S)CC1[S],3.325
C-S,C[S] + O=C1[CH]CC(S)O1,2.930
C-S,CSC1C[CH]OC1=O + [SH],3.168
C-H,[CH2]SC1CC(S)OC1=O + [H],4.132
C-H,CS[C]1CC(S)OC1=O + [H],3.738
C-H,CSC1[CH]C(S)OC1=O + [H],4.226
C-H,CSC1C[C](S)OC1=O + [H],4.087
S-H,CSC1CC([S])OC1=O + [H],3.726

**[N-]=[N+]=NC=CCCO**

bond,radicals formed,enthalpy of homolysis (eV)
C-N,[N]=[N+]=[N-] + [CH]=CCCO,3.741
C-C,[CH]=CN=[N+]=[N-] + [CH2]CO,4.493
C-C,[CH2]C=CN=[N+]=[N-] + [CH2]O,3.021
C-O,[CH2]CC=CN=[N+]=[N-] + [OH],4.135
C-H,[N-]=[N+]=N[C]=CCCO + [H],4.706
C-H,[N-]=[N+]=NC=[C]CCO + [H],4.813
C-H,[N-]=[N+]=NC=C[CH]CO + [H],3.661
C-H,[N-]=[N+]=NC=CC[CH]O + [H],4.125
O-H,[N-]=[N+]=NC=CCC[O] + [H],4.572